Calculated positions (Å), relaxed molecules. Atoms in the order of the SMILES, hydrogens last

NC/C=N\OC(=O)CCCl

19
NC/C=N\OC(=O)CCCl
N -3.153 0.497 -0.919
C -2.377 -0.485 -1.666
C -0.948 -0.093 -1.939
N -0.012 0.026 -1.079
O -0.514 -0.291 0.211
C 0.435 -0.238 1.195
O 0.076 -0.462 2.315
C 1.848 0.092 0.798
C 2.741 0.069 2.020
Cl 4.416 0.458 1.540
H -2.731 0.647 -0.013
H -3.161 1.387 -1.400
H -2.873 -0.673 -2.616
H -2.380 -1.418 -1.104
H -0.621 0.145 -2.944
H 1.870 1.066 0.312
H 2.189 -0.621 0.048
H 2.757 -0.910 2.485
H 2.436 0.804 2.755

Double bonds: C3=N4, C6=O7

C3=N4 Z: C2 and O5 on the same side

C[S@](=O)C[C@](N)(O)CC#N

20
C[S@](=O)C[C@](N)(O)CC#N
C -1.638 -2.544 -0.086
S 0.044 -1.939 -0.010
O 0.445 -1.943 1.430
C -0.340 -0.218 -0.410
C 0.779 0.715 0.071
N 2.040 0.307 -0.513
O 0.779 0.794 1.477
C 0.509 2.142 -0.417
C -0.821 2.618 -0.046
N -1.891 2.968 0.215
H -2.017 -2.412 -1.098
H -2.239 -1.996 0.637
H -1.605 -3.601 0.167
H -0.459 -0.161 -1.492
H -1.268 0.056 0.091
H 2.763 0.947 -0.206
H 2.310 -0.603 -0.156
H 0.742 -0.116 1.815
H 1.255 2.797 0.033
H 0.615 2.186 -1.500

Double bond: S2=O3
Triple bond: C9#N10

CC(=O)NC1=C[C@H]1C(N)=O

18
CC(=O)NC1=C[C@H]1C(N)=O
C 2.491 0.277 -0.960
C 1.592 1.478 -0.924
O 1.963 2.616 -1.093
N 0.249 1.217 -0.678
C -0.296 -0.006 -0.455
C -0.231 -1.295 -0.326
C -1.610 -0.667 -0.228
C -2.324 -0.533 1.087
N -1.526 -0.447 2.188
O -3.536 -0.470 1.143
H 2.155 -0.427 -1.719
H 2.467 -0.240 0.000
H 3.499 0.610 -1.176
H -0.352 2.025 -0.647
H 0.304 -2.223 -0.368
H -2.315 -0.755 -1.050
H -1.975 -0.477 3.084
H -0.555 -0.688 2.124

Double bonds: C2=O3, C5=C6, C8=O10